## Conformers of C#CC/C(CP(C)C)=N/C, computed (gas phase, atoms numbered as in the SMILES, hydrogens last, from a machine-learned potential, ±0.4 kJ/mol)

conformer: shape, energy above the lowest (kJ/mol)
- 1: C2-C3-C4-C5 -61°; C3-C4-C5-P6 -75°; C4-C5-P6-C7 -177°, 0.0
- 2: C2-C3-C4-C5 58°; C3-C4-C5-P6 70°; C4-C5-P6-C7 177°, 1.0
- 3: C2-C3-C4-C5 57°; C3-C4-C5-P6 99°; C4-C5-P6-C7 -71°, 2.5